Conformers (computed, gas phase, atoms numbered as in the SMILES, hydrogens last, machine-learned potential, ±0.004 eV):

**CC(C)[C@@H]1C[C@@H](C(=O)[C@H](N)[C@H]2CNCOC2)CC[C@@H]2OCC[C@H]2C1**

| conformer | shape | energy above the lowest (eV) |
| --- | --- | --- |
| 1 | C1-C2-C4-C5 71°; C5-C6-C7-O8 129°; C6-C7-C9-N10 -70°; C7-C9-N10-H37 167°; C7-C9-C11-C12 177°; C9 on C11 axial | 0.000 |
| 2 | C1-C2-C4-C5 174°; C5-C6-C7-O8 61°; C6-C7-C9-N10 -164°; C7-C9-N10-H37 83°; C7-C9-C11-C12 72°; C9 on C11 equatorial | 0.002 |
| 3 | C1-C2-C4-C5 64°; C5-C6-C7-O8 28°; C6-C7-C9-N10 -132°; C7-C9-N10-H37 -48°; C7-C9-C11-C12 -61°; C9 on C11 equatorial | 0.033 |
| 4 | C1-C2-C4-C5 67°; C5-C6-C7-O8 -12°; C6-C7-C9-N10 -167°; C7-C9-N10-H37 -33°; C7-C9-C11-C12 62°; C9 on C11 equatorial | 0.081 |
| 5 | C1-C2-C4-C5 -67°; C5-C6-C7-O8 97°; C6-C7-C9-N10 14°; C7-C9-N10-H37 -82°; C7-C9-C11-C12 64°; C9 on C11 equatorial | 0.101 |

**CC(C)[C@@H]1C[C@H](C(=O)Nc2ccncc2)[C@@H](C)CS1**

| conformer | shape | energy above the lowest (eV) |
| --- | --- | --- |
| 1 | C1-C2-C4-C5 63°; C5-C6-C7-O8 -69°; C6-C7-N9-C10 -178°; C7-N9-C10-C11 1°; C2 on C4 equatorial; C7 on C6 equatorial; C17 on C16 equatorial | 0.000 |
| 2 | C1-C2-C4-C5 -56°; C5-C6-C7-O8 -66°; C6-C7-N9-C10 180°; C7-N9-C10-C11 2°; C2 on C4 equatorial; C7 on C6 equatorial; C17 on C16 equatorial | 0.009 |
| 3 | C1-C2-C4-C5 -171°; C5-C6-C7-O8 113°; C6-C7-N9-C10 179°; C7-N9-C10-C11 -179°; C2 on C4 equatorial; C7 on C6 equatorial; C17 on C16 equatorial | 0.026 |
| 4 | C1-C2-C4-C5 -70°; C5-C6-C7-O8 116°; C6-C7-N9-C10 -179°; C7-N9-C10-C11 -180°; C2 on C4 equatorial; C7 on C6 equatorial; C17 on C16 equatorial | 0.030 |

**CC(C)[C@@H]1C[C@@H](C(=O)O)[C@@H](C(F)(F)F)[C@@H]([N+](=O)[O-])N1C(N)=O**

| conformer | shape | energy above the lowest (eV) |
| --- | --- | --- |
| 1 | C1-C2-C4-C5 -58°; C5-C6-C7-O8 -123°; C6-C7-O9-H34 177°; C6-C10-C11-F12 -61°; C10-C15-N16-O17 -72° | 0.000 |
| 2 | C1-C2-C4-C5 -62°; C5-C6-C7-O8 4°; C6-C7-O9-H34 180°; C6-C10-C11-F12 -59°; C10-C15-N16-O17 -88° | 0.070 |
| 3 | C1-C2-C4-C5 -65°; C5-C6-C7-O8 -176°; C6-C7-O9-H34 -178°; C6-C10-C11-F12 -43°; C10-C15-N16-O17 -147° | 0.092 |
| 4 | C1-C2-C4-C5 68°; C5-C6-C7-O8 -13°; C6-C7-O9-H34 -179°; C6-C10-C11-F12 -55°; C10-C15-N16-O17 98° | 0.107 |
| 5 | C1-C2-C4-C5 -62°; C5-C6-C7-O8 4°; C6-C7-O9-H34 180°; C6-C10-C11-F12 -60°; C10-C15-N16-O17 -85° | 0.111 |

**CC(C)[C@@H]1C[C@@H](C(=O)O)[C@H](C(F)(F)F)[C@@H]([N+](=O)[O-])N1C(N)=O**

| conformer | shape | energy above the lowest (eV) |
| --- | --- | --- |
| 1 | C1-C2-C4-C5 178°; C5-C6-C7-O8 55°; C6-C7-O9-H34 -180°; C6-C10-C11-F12 -172°; C10-C15-N16-O17 27°; hydrogen bond N21-H···O18 2.30 Å | 0.000 |
| 2 | C1-C2-C4-C5 -62°; C5-C6-C7-O8 1°; C6-C7-O9-H34 -179°; C6-C10-C11-F12 175°; C10-C15-N16-O17 11° | 0.044 |
| 3 | C1-C2-C4-C5 -57°; C5-C6-C7-O8 -4°; C6-C7-O9-H34 -178°; C6-C10-C11-F12 -173°; C10-C15-N16-O17 -5° | 0.107 |
| 4 | C1-C2-C4-C5 36°; C5-C6-C7-O8 59°; C6-C7-O9-H34 180°; C6-C10-C11-F12 67°; C10-C15-N16-O17 28°; hydrogen bond N21-H···O18 2.26 Å | 0.187 |